Vibrations, calculated (isolated molecules, harmonic)

CC(=O)[C@H]1OCOO1, C4H6O4:

Vibrational wavenumbers, cm⁻¹: 35, 100, 150, 201, 255, 372, 429, 536, 598, 732, 779, 806, 845, 965, 990, 1034, 1053, 1074, 1126, 1165, 1247, 1284, 1304, 1353, 1399, 1402, 1473, 1480, 1530, 1781, 3055, 3058, 3095, 3133, 3149, 3172
Zero-point energy: 66.0 kcal/mol
Entropy at 298.15 K (vibrations below 60 cm^-1 counted as 60): 364.2 J/(mol K)
Rotational constants (GHz): 4.076, 1.634, 1.556

COc1ccc([C@H]2OCOO2)cc1, C9H10O4:

Vibrational wavenumbers, cm⁻¹: 28, 68, 83, 112, 185, 208, 243, 271, 330, 366, 409, 431, 474, 545, 596, 641, 710, 734, 754, 791, 823, 843, 854, 877, 947, 976, 982, 1012, 1031, 1079, 1082, 1108, 1132, 1161, 1183, 1192, 1214, 1237, 1251, 1289, 1330, 1338, 1346, 1408, 1418, 1462, 1480, 1507, 1518, 1537, 1560, 1636, 1667, 3025, 3039, 3044, 3095, 3127, 3163, 3180, 3196, 3212, 3224
Zero-point energy: 114.0 kcal/mol
Entropy at 298.15 K (vibrations below 60 cm^-1 counted as 60): 440.5 J/(mol K)
Rotational constants (GHz): 3.005, 0.358, 0.341

ClC[C@H]1OCOO1, C3H5ClO3:

Vibrational wavenumbers, cm⁻¹: 85, 133, 208, 331, 367, 503, 715, 759, 802, 844, 875, 981, 998, 1049, 1100, 1144, 1163, 1206, 1244, 1275, 1321, 1404, 1413, 1475, 1532, 3054, 3099, 3106, 3145, 3176
Zero-point energy: 55.0 kcal/mol
Entropy at 298.15 K (vibrations below 60 cm^-1 counted as 60): 342.2 J/(mol K)
Rotational constants (GHz): 5.964, 1.282, 1.170

FC(F)[C@H]1OCOO1, C3H4F2O3:

Vibrational wavenumbers, cm⁻¹: 76, 114, 182, 320, 375, 431, 506, 581, 735, 787, 841, 979, 1012, 1076, 1116, 1132, 1138, 1162, 1178, 1242, 1299, 1324, 1381, 1409, 1464, 1533, 3060, 3099, 3128, 3151
Zero-point energy: 51.2 kcal/mol
Entropy at 298.15 K (vibrations below 60 cm^-1 counted as 60): 349.8 J/(mol K)
Rotational constants (GHz): 4.076, 1.625, 1.315

N#CC[C@H]1OCOO1, C4H5NO3:

Vibrational wavenumbers, cm⁻¹: 70, 116, 158, 298, 364, 378, 448, 551, 718, 770, 844, 875, 954, 985, 1007, 1062, 1097, 1137, 1163, 1232, 1246, 1292, 1339, 1411, 1413, 1465, 1532, 2304, 3058, 3082, 3095, 3139, 3149
Zero-point energy: 59.7 kcal/mol
Entropy at 298.15 K (vibrations below 60 cm^-1 counted as 60): 353.7 J/(mol K)
Rotational constants (GHz): 5.771, 1.309, 1.188